Bonds broken and formed (calculated, isolated molecules, 298.15 K, bond dissociation enthalpies in kcal/mol, machine-learned potential, ±0.5 kcal/mol):

CS(=O)(=O)C1CCCC1N + hydrogen fluoride, F -> NF + methylsulfonylcyclopentane, CS(=O)(=O)C1CCCC1; broken N-C in CS(=O)(=O)C1CCCC1N 85.0, F-H in hydrogen fluoride, F 136.3; formed N-F in NF 69.7, C-H in methylsulfonylcyclopentane, CS(=O)(=O)C1CCCC1 97.2; ΔH 221.3 - 166.9 = 54.4 kcal/mol